**Computed conformers (gas phase, atoms numbered as in the SMILES, hydrogens last, machine-learned potential, ±0.1 kcal/mol)**

CC(=O)COCOCc1ccc(F)cc1:

| conformer | shape | energy above the lowest (kcal/mol) |
| --- | --- | --- |
| 1 | C1-C2-C4-O5 5°; C2-C4-O5-C6 163°; C4-O5-C6-O7 -68°; O5-C6-O7-C8 -72°; C6-O7-C8-C9 82° | 0.00 |
| 2 | C1-C2-C4-O5 -160°; C2-C4-O5-C6 91°; C4-O5-C6-O7 -61°; O5-C6-O7-C8 -74°; C6-O7-C8-C9 -69° | 0.96 |
| 3 | C1-C2-C4-O5 -176°; C2-C4-O5-C6 -76°; C4-O5-C6-O7 -66°; O5-C6-O7-C8 -61°; C6-O7-C8-C9 95° | 1.08 |
| 4 | C1-C2-C4-O5 -179°; C2-C4-O5-C6 -75°; C4-O5-C6-O7 -68°; O5-C6-O7-C8 -67°; C6-O7-C8-C9 -67° | 1.11 |
| 5 | C1-C2-C4-O5 -177°; C2-C4-O5-C6 -76°; C4-O5-C6-O7 -66°; O5-C6-O7-C8 -67°; C6-O7-C8-C9 -180° | 1.54 |

C=CCO[C@@H](C=C)C(C)(C)C:

| conformer | shape | energy above the lowest (kcal/mol) |
| --- | --- | --- |
| 1 | C1-C2-C3-O4 -126°; C2-C3-O4-C5 71°; C3-O4-C5-C6 73°; O4-C5-C6-C7 -121°; O4-C5-C8-C9 -59° | 0.00 |
| 2 | C1-C2-C3-O4 1°; C2-C3-O4-C5 -178°; C3-O4-C5-C6 73°; O4-C5-C6-C7 -123°; O4-C5-C8-C9 -60° | 0.28 |
| 3 | C1-C2-C3-O4 -123°; C2-C3-O4-C5 -176°; C3-O4-C5-C6 74°; O4-C5-C6-C7 -121°; O4-C5-C8-C9 -60° | 0.67 |
| 4 | C1-C2-C3-O4 124°; C2-C3-O4-C5 -66°; C3-O4-C5-C6 108°; O4-C5-C6-C7 10°; O4-C5-C8-C9 -59° | 1.77 |
| 5 | C1-C2-C3-O4 123°; C2-C3-O4-C5 87°; C3-O4-C5-C6 82°; O4-C5-C6-C7 12°; O4-C5-C8-C9 -57° | 1.83 |

O=C(N[C@@H]1CCSc2[nH]ncc21)[C@]12CCS[C@@H]1CCCCOC2:

| conformer | shape | energy above the lowest (kcal/mol) |
| --- | --- | --- |
| 1 | O1-C2-N3-C4 2°; C2-N3-C4-C5 -84°; O1-C2-C13-C14 -102° | 0.00 |
| 2 | O1-C2-N3-C4 12°; C2-N3-C4-C5 -162°; O1-C2-C13-C14 35°; hydrogen bond N3-H···O22 1.87 Å | 1.62 |
| 3 | O1-C2-N3-C4 -2°; C2-N3-C4-C5 -76°; O1-C2-C13-C14 8°; hydrogen bond N3-H···O22 1.96 Å | 1.65 |
| 4 | O1-C2-N3-C4 5°; C2-N3-C4-C5 -157°; O1-C2-C13-C14 -78° | 2.72 |
| 5 | O1-C2-N3-C4 -1°; C2-N3-C4-C5 -79°; O1-C2-C13-C14 9°; hydrogen bond N3-H···O22 1.92 Å | 2.79 |

O=C(N[C@@H]1CCSc2[nH]ncc21)[C@]12CCS[C@H]1CCCCOC2:

| conformer | shape | energy above the lowest (kcal/mol) |
| --- | --- | --- |
| 1 | O1-C2-N3-C4 3°; C2-N3-C4-C5 -83°; O1-C2-C13-C14 39°; hydrogen bond N3-H···O22 1.88 Å | 0.00 |
| 2 | O1-C2-N3-C4 7°; C2-N3-C4-C5 -85°; O1-C2-C13-C14 -73° | 2.42 |
| 3 | O1-C2-N3-C4 -2°; C2-N3-C4-C5 65°; O1-C2-C13-C14 38°; hydrogen bond N3-H···O22 1.89 Å | 3.26 |
| 4 | O1-C2-N3-C4 1°; C2-N3-C4-C5 -74°; O1-C2-C13-C14 -126° | 4.52 |
| 5 | O1-C2-N3-C4 -4°; C2-N3-C4-C5 -80°; O1-C2-C13-C14 -129° | 4.86 |

CCOc1c(C#N)ccnc1OC(C)(C)CC:

| conformer | shape | energy above the lowest (kcal/mol) |
| --- | --- | --- |
| 1 | C1-C2-O3-C4 173°; C2-O3-C4-C5 108°; N10-C11-O12-C13 1°; C11-O12-C13-C14 -178°; O12-C13-C16-C17 -42° | 0.00 |
| 2 | C1-C2-O3-C4 -179°; C2-O3-C4-C5 -110°; N10-C11-O12-C13 -6°; C11-O12-C13-C14 -176°; O12-C13-C16-C17 -45° | 0.17 |
| 3 | C1-C2-O3-C4 169°; C2-O3-C4-C5 106°; N10-C11-O12-C13 4°; C11-O12-C13-C14 61°; O12-C13-C16-C17 62° | 0.36 |
| 4 | C1-C2-O3-C4 -148°; C2-O3-C4-C5 133°; N10-C11-O12-C13 4°; C11-O12-C13-C14 64°; O12-C13-C16-C17 67° | 0.92 |
| 5 | C1-C2-O3-C4 175°; C2-O3-C4-C5 109°; N10-C11-O12-C13 3°; C11-O12-C13-C14 61°; O12-C13-C16-C17 -180° | 1.03 |

COC=C=Cc1ccc(F)cc1:

| conformer | shape | energy above the lowest (kcal/mol) |
| --- | --- | --- |
| 1 | C1-O2-C3-C4 1°; C4-C5-C6-C7 179° | 0.00 |
| 2 | C1-O2-C3-C4 161°; C4-C5-C6-C7 -2° | 3.77 |
| 3 | C1-O2-C3-C4 177°; C4-C5-C6-C7 179° | 3.79 |